Conformers (computed, isolated molecules, atoms numbered as in the SMILES, hydrogens last, from a machine-learned potential, ±0.1 kcal/mol)

C#CC[C@@H](C)CCO:

conformer	shape	ΔE (kcal/mol)
1	C2-C3-C4-C5 -67°; C3-C4-C6-C7 53°; C4-C6-C7-O8 55°; C6-C7-O8-H20 177°	0.00
2	C2-C3-C4-C5 -69°; C3-C4-C6-C7 62°; C4-C6-C7-O8 -67°; C6-C7-O8-H20 -45°	0.43
3	C2-C3-C4-C5 174°; C3-C4-C6-C7 174°; C4-C6-C7-O8 -57°; C6-C7-O8-H20 -60°	0.69
4	C2-C3-C4-C5 -62°; C3-C4-C6-C7 173°; C4-C6-C7-O8 -58°; C6-C7-O8-H20 -64°	0.85
5	C2-C3-C4-C5 175°; C3-C4-C6-C7 178°; C4-C6-C7-O8 -57°; C6-C7-O8-H20 -177°	0.93

C#CCC(OC)(OC)[Si](C)(C)C:

conformer	shape	ΔE (kcal/mol)
1	C2-C3-C4-O5 -70°; C3-C4-O5-C6 -178°; C3-C4-O7-C8 56°; C3-C4-Si9-C10 37°	0.00
2	C2-C3-C4-O5 41°; C3-C4-O5-C6 178°; C3-C4-O7-C8 57°; C3-C4-Si9-C10 43°	1.62
3	C2-C3-C4-O5 -54°; C3-C4-O5-C6 -55°; C3-C4-O7-C8 -59°; C3-C4-Si9-C10 152°	3.11

N#Cc1ccc([C@@H]2C=C(CF)C2)cc1:

conformer	shape	ΔE (kcal/mol)
1	C5-C6-C7-C8 42°; C8-C9-C10-F11 -125°	0.00
2	C5-C6-C7-C8 41°; C8-C9-C10-F11 0°	0.14
3	C5-C6-C7-C8 43°; C8-C9-C10-F11 122°	0.34

C[Si](C)(CS(N)(=O)=O)[C@@]1(/C=N\O)Nc2cscc2S1:

conformer	shape	ΔE (kcal/mol)
1	C1-Si2-C4-S5 -139°; Si2-C4-S5-N6 -172°; C4-S5-N6-H28 96°; C1-Si2-C9-C10 80°; Si2-C9-C10-N11 -68°; hydrogen bond N13-H···O8 2.04 Å	0.00
2	C1-Si2-C4-S5 41°; Si2-C4-S5-N6 169°; C4-S5-N6-H28 118°; C1-Si2-C9-C10 -61°; Si2-C9-C10-N11 85°; hydrogen bond N13-H···O12 2.02 Å	1.16
3	C1-Si2-C4-S5 179°; Si2-C4-S5-N6 -84°; C4-S5-N6-H28 -146°; C1-Si2-C9-C10 60°; Si2-C9-C10-N11 86°; hydrogen bond N13-H···O12 2.03 Å	1.49
4	C1-Si2-C4-S5 -63°; Si2-C4-S5-N6 -87°; C4-S5-N6-H28 85°; C1-Si2-C9-C10 -56°; Si2-C9-C10-N11 85°; hydrogen bond N13-H···O12 2.04 Å	1.50
5	C1-Si2-C4-S5 178°; Si2-C4-S5-N6 -177°; C4-S5-N6-H28 120°; C1-Si2-C9-C10 -169°; Si2-C9-C10-N11 81°; hydrogen bond N13-H···O12 1.98 Å	2.43

CN(C=O)CF:

conformer	shape	ΔE (kcal/mol)
1	C1-N2-C3-O4 5°; C1-N2-C5-F6 73°	0.00
2	C1-N2-C3-O4 -174°; C1-N2-C5-F6 70°	1.19

C#Cc1[nH]ccc1[C@@H](N)CCO:

conformer	shape	ΔE (kcal/mol)
1	C6-C7-C8-N9 -73°; C7-C8-N9-H18 54°; C7-C8-C10-C11 173°; C8-C10-C11-O12 70°; C10-C11-O12-H24 -48°; hydrogen bond O12-H···N9 1.99 Å	0.00
2	C6-C7-C8-N9 -29°; C7-C8-N9-H18 -58°; C7-C8-C10-C11 -55°; C8-C10-C11-O12 82°; C10-C11-O12-H24 -68°	2.63
3	C6-C7-C8-N9 -63°; C7-C8-N9-H18 -51°; C7-C8-C10-C11 56°; C8-C10-C11-O12 -83°; C10-C11-O12-H24 56°	2.85
4	C6-C7-C8-N9 127°; C7-C8-N9-H18 55°; C7-C8-C10-C11 169°; C8-C10-C11-O12 -66°; C10-C11-O12-H24 168°	3.25
5	C6-C7-C8-N9 -42°; C7-C8-N9-H18 -57°; C7-C8-C10-C11 71°; C8-C10-C11-O12 67°; C10-C11-O12-H24 66°	3.47